## Computed geometry (gas phase, Å, at the energy minimum)

21
C10H10O
H 2.2201 -0.6119 0.2150
H -2.5646 2.2401 2.3906
C 2.0133 -0.9702 -0.7920
H 1.8742 -2.0516 -0.7761
H 1.9299 1.0106 -3.2830
H -0.4371 -1.5721 0.0691
C 0.8894 -0.1437 -1.5004
C -0.5811 0.5751 0.2121
H -0.9181 2.6507 0.5816
C -1.1842 1.6454 0.8748
O 0.3137 0.9108 -0.7585
H -3.1484 -0.0860 3.0305
H 3.9534 -0.5941 -2.1123
H 0.1041 -0.7548 -1.9534
C -1.8295 -0.9585 1.5809
C 1.9610 0.3325 -2.4439
C -2.1025 1.4052 1.8830
C -0.9009 -0.7331 0.5645
C -2.4329 0.0994 2.2431
C 2.9144 -0.4175 -1.8770
H -2.0740 -1.9763 1.8515

Structure: C1=C[C@H](Oc2ccccc2)C1

20
C10H10
C 0.8263 2.2059 0.0392
C 0.7375 0.8866 -0.8156
C 0.5323 -2.5923 0.6971
C 1.0065 -1.4688 0.0263
H 2.0057 -1.4720 -0.3903
H 1.1632 -3.4642 0.7990
C -0.1181 2.8010 -0.9817
H 0.4210 2.0945 1.0443
H -2.5556 -1.4626 1.4974
C 0.2109 -0.3343 -0.1200
C -0.2150 1.6736 -1.6981
H 1.6847 0.6513 -1.3036
H -1.7096 0.5234 0.3029
C -1.0785 -0.3489 0.4168
H -1.1219 -3.4657 1.7505
H -0.7609 1.3949 -2.5884
C -1.5552 -1.4676 1.0878
H 1.8197 2.6508 0.0957
C -0.7502 -2.5942 1.2308
H -0.5430 3.7885 -1.0903

Structure: C1=C[C@H](c2ccccc2)C1

18
C8H9N
H 2.0143 1.1673 -1.7974
H -0.3366 2.1772 -0.1577
C -1.0601 -0.8657 0.2996
H -1.5679 -2.7436 1.2020
H 2.0664 -0.8559 0.2376
C 0.0259 -0.0047 -0.1307
C 2.3158 2.2340 -0.0300
C -2.3304 -0.4756 0.1267
C -0.6835 -2.1719 0.9320
H -0.0786 -2.7699 0.2496
H -0.0889 -2.0046 1.8306
C 0.0272 1.3631 -0.7814
C 1.5901 1.2269 -0.7959
H -2.5643 0.4766 -0.3293
N 2.8814 3.0307 0.5896
C 1.3682 -0.1106 -0.1126
H -3.1565 -1.0984 0.4384
H -0.4225 1.4251 -1.7710

Structure: C=C(C)C1=C[C@H](C#N)C1

21
C8H11NO
C -0.3182 0.1009 0.4226
C 1.6485 -0.6387 0.5446
H -1.3718 2.4446 -0.7198
H 2.6640 -1.0124 -2.6205
H -1.3549 2.6221 1.0269
H 1.4233 -0.0096 -1.9383
C 0.2245 -1.3036 0.5941
H 1.2496 1.6911 0.2948
C -2.7142 -0.2301 0.4232
H 0.0206 -1.9967 -0.2217
C -1.8382 2.0965 0.2028
N 2.2134 -0.6149 -1.8171
H -2.5606 -1.2951 0.5303
O 3.3851 -1.9629 -0.4316
H -3.7327 0.1286 0.3756
C 2.5087 -1.1361 -0.5956
C 0.9045 0.6701 0.3861
H -2.8896 2.3736 0.1838
H -0.0068 -1.7820 1.5444
C -1.6751 0.6132 0.3533
H 2.2199 -0.7587 1.4622

Structure: C=C(C)C1=C[C@H](C(N)=O)C1